Calculated reaction thermochemistry (isolated molecules, 298.15 K, ±0.7 kcal/mol):

| reaction | reaction enthalpy (kcal/mol) | ΔG (kcal/mol) |
| --- | --- | --- |
| CC(C)(C)CC(O)CCN + ClCl (chlorine) → CC(C)(C)CC(O)C(Cl)CN + Cl (hydrogen chloride) | -29.4 | -29.3 |
| CC(C)(C)CC(O)CCN + C (methane) → CC(O)CC(C)(C)C + CCN (ethylamine) | 6.3 | 3.4 |
| CC(C)(C)CC(O)CCN → CC(C)(C)C=CCCN + O (water) | 11.4 | -0.8 |
| CC(C)(C)CC(O)CCN + ClCl (chlorine) → CC(C)(C)CC(O)(Cl)CCN + Cl (hydrogen chloride) | -32.9 | -31.5 |
| CC(=O)OCCC(C)S(C)(=O)=O + ClCl (chlorine) → CC(=O)OCCC(C)(Cl)S(C)(=O)=O + Cl (hydrogen chloride) | -27.3 | -26.8 |
| CC(=O)OCCC(C)S(C)(=O)=O + C (methane) → CC(C)S(C)(=O)=O + CCOC(C)=O (ethyl acetate) | 2.0 | -1.6 |
| CC(=O)OCCC(C)S(C)(=O)=O + O (water) → CC(=O)O (acetic acid) + CC(CCO)S(C)(=O)=O | 2.3 | 1.0 |
| CC(=O)OCCC(C)S(C)(=O)=O + ClCl (chlorine) → CC(=O)OC(Cl)CC(C)S(C)(=O)=O + Cl (hydrogen chloride) | -29.9 | -29.7 |
| CC(=O)C1CC(=O)N([N+](=O)[O-])C1 + [H][H] (hydrogen) → CC(O)C1CC(=O)N([N+](=O)[O-])C1 | -16.0 | -6.8 |
| CC(=O)C1CC(=O)N([N+](=O)[O-])C1 + C (methane) → CC (ethane) + O=CC1CC(=O)N([N+](=O)[O-])C1 | 10.5 | 9.9 |
| CC(=O)C1CC(=O)N([N+](=O)[O-])C1 + NO (hydroxylamine) → CC(=NO)C1CC(=O)N([N+](=O)[O-])C1 + O (water) | -11.7 | -10.2 |
| CC(=O)C1CC(=O)N([N+](=O)[O-])C1 + ClCl (chlorine) → CC(=O)C1CN([N+](=O)[O-])C(=O)C1Cl + Cl (hydrogen chloride) | -25.3 | -24.5 |
| NC(C=O)C(=O)NCCc1ccccc1 + CN (methylamine) → CN=CC(N)C(=O)NCCc1ccccc1 + O (water) | -4.1 | -2.8 |
| NC(C=O)C(=O)NCCc1ccccc1 + CO (methanol) → COC(O)C(N)C(=O)NCCc1ccccc1 | -14.6 | -1.3 |
| NC(C=O)C(=O)NCCc1ccccc1 + O[N+](=O)[O-] (nitric acid) → NC(C=O)C(=O)NCCc1ccccc1[N+](=O)[O-] + O (water) | -30.3 | -28.1 |
| NC(C=O)C(=O)NCCc1ccccc1 + OO (hydrogen peroxide) → NC(C(=O)O)C(=O)NCCc1ccccc1 + O (water) | -89.1 | -87.0 |